**Bond dissociation enthalpies of C=Cc1cnc(F)cn1 (calculated, gas phase, 298.15 K, from a machine-learned potential, ±0.5 kcal/mol)**

| bond | radicals formed | bond dissociation enthalpy (kcal/mol) |
| --- | --- | --- |
| C-F | C=Cc1cn[c]cn1 + [F] | 125.2 |
| C-C | [CH]=C + Fc1cn[c]cn1 | 114.7 |
| C-H | [CH]=Cc1cnc(F)cn1 + [H] | 111.8 |
| C-H | C=Cc1[c]nc(F)cn1 + [H] | 108.2 |
| C-H | C=Cc1cnc(F)[c]n1 + [H] | 107.8 |
| C-H | C=[C]c1cnc(F)cn1 + [H] | 106.4 |